**Bond lengths and angles, calculated (isolated molecules, atoms numbered as in the SMILES, hydrogens last)**

**COc1ccc(CC(=O)[C@@H](O)[SiH3])cc1**

bond	length (Å)
C1-O2	1.415
O2-C3	1.358
C3:C4	1.392
C4:C5	1.393
C5:C6	1.391
C6-C7	1.515
C7-C8	1.509
C8=O9	1.217
C8-C10	1.502
C10-O11	1.413
C10-Si12	1.905
C6:C13	1.396
C13:C14	1.384
C14:C3	1.395
C1-H15	1.091
C1-H16	1.085
C1-H17	1.091
C4-H18	1.079
C5-H19	1.082
C7-H20	1.090
C7-H21	1.090
C10-H22	1.098
O11-H23	0.970
Si12-H24	1.476
Si12-H25	1.472
Si12-H26	1.473
C13-H27	1.082
C14-H28	1.080

angle	value (degrees)
C1-O2-C3	116.9
O2-C3-C4	124.5
O2-C3-C14	115.8
C4-C3-C14	119.7
C3-C4-C5	119.6
C4-C5-C6	121.3
C5-C6-C7	121.0
C5-C6-C13	118.3
C7-C6-C13	120.7
C6-C7-C8	110.6
C7-C8-O9	121.9
C7-C8-C10	118.9
O9-C8-C10	119.2
C8-C10-O11	110.5

**CS/C=C/c1cccc([N+](=O)[O-])c1**

bond	length (Å)
C1-S2	1.802
S2-C3	1.741
C3=C4	1.341
C4-C5	1.464
C5:C6	1.399
C6:C7	1.390
C7:C8	1.388
C8:C9	1.387
C9-N10	1.471
N10=O11	1.222
N10-O12	1.222
C9:C13	1.382
C13:C5	1.398
C1-H14	1.088
C1-H15	1.087
C1-H16	1.086
C3-H17	1.084
C4-H18	1.084
C6-H19	1.082
C7-H20	1.080
C8-H21	1.078
C13-H22	1.078

angle	value (degrees)
C1-S2-C3	99.9
S2-C3-C4	122.8
C3-C4-C5	125.1
C4-C5-C6	119.3
C4-C5-C13	122.5
C6-C5-C13	118.2
C5-C6-C7	121.4
C6-C7-C8	120.4
C7-C8-C9	117.6
C8-C9-N10	118.6
C8-C9-C13	123.1
N10-C9-C13	118.3
C9-N10-O11	117.5
C9-N10-O12	117.7

**CS/C=C\c1cccc([N+](=O)[O-])c1**

bond	length (Å)
C1-S2	1.801
S2-C3	1.743
C3=C4	1.345
C4-C5	1.461
C5:C6	1.401
C6:C7	1.391
C7:C8	1.388
C8:C9	1.387
C9-N10	1.470
N10=O11	1.222
N10-O12	1.222
C9:C13	1.382
C13:C5	1.399
C1-H14	1.086
C1-H15	1.087
C1-H16	1.087
C3-H17	1.083
C4-H18	1.083
C6-H19	1.080
C7-H20	1.080
C8-H21	1.078
C13-H22	1.080

angle	value (degrees)
C1-S2-C3	99.1
S2-C3-C4	128.0
C3-C4-C5	128.9
C4-C5-C6	123.9
C4-C5-C13	117.9
C6-C5-C13	118.2
C5-C6-C7	121.0
C6-C7-C8	120.8
C7-C8-C9	117.7
C8-C9-N10	118.7
C8-C9-C13	122.7
N10-C9-C13	118.6
C9-N10-O11	117.5
C9-N10-O12	117.7

**NC(=O)[C@@H]1S[C@@H](S)C[C@@H](F)[C@@H]1B(O)O**

bond	length (Å)
N1-C2	1.349
C2=O3	1.219
C2-C4	1.533
C4-S5	1.816
S5-C6	1.812
C6-S7	1.805
C6-C8	1.523
C8-C9	1.516
C9-F10	1.407
C9-C11	1.518
C11-B12	1.594
B12-O13	1.365
B12-O14	1.358
C11-C4	1.531
N1-H15	1.004
N1-H16	1.003
C4-H17	1.092
C6-H18	1.093
S7-H19	1.339
C8-H20	1.091
C8-H21	1.092
C9-H22	1.092
C11-H23	1.096
O13-H24	0.959
O14-H25	0.959

angle	value (degrees)
N1-C2-O3	123.2
N1-C2-C4	116.4
O3-C2-C4	120.4
C2-C4-S5	113.6
C2-C4-C11	110.1
S5-C4-C11	113.4
C4-S5-C6	98.1
S5-C6-S7	108.5
S5-C6-C8	111.7
S7-C6-C8	113.0
C6-C8-C9	111.9
C8-C9-F10	106.9
C8-C9-C11	114.4
F10-C9-C11	108.5

**COC(=O)C/C=C/CC=O**

bond	length (Å)
C1-O2	1.432
O2-C3	1.343
C3=O4	1.204
C3-C5	1.509
C5-C6	1.493
C6=C7	1.331
C7-C8	1.493
C8-C9	1.507
C9=O10	1.206
C1-H11	1.087
C1-H12	1.084
C1-H13	1.087
C5-H14	1.089
C5-H15	1.093
C6-H16	1.084
C7-H17	1.084
C8-H18	1.096
C8-H19	1.093
C9-H20	1.105

angle	value (degrees)
C1-O2-C3	114.5
O2-C3-O4	123.6
O2-C3-C5	110.7
O4-C3-C5	125.7
C3-C5-C6	112.6
C5-C6-C7	123.5
C6-C7-C8	123.5
C7-C8-C9	113.9
C8-C9-O10	124.6